**Reaction thermochemistry (computed, isolated molecules, 298.15 K, machine-learned potential, ±0.8 kcal/mol)**

reaction: type, reaction enthalpy (kcal/mol), ΔG (kcal/mol)
COC(=O)CN(C)C(=O)CC(C)(C)C + C (methane) = CC(C)C (isobutane) + CCC(=O)N(C)CC(=O)OC: exchange of groups with methane, 4.1, 1.2
COC(=O)CN(C)C(=O)CC(C)(C)C + O (water) = CC(C)(C)CC(=O)O + CNCC(=O)OC: hydrolysis of the C(=O)-N bond, 5.1, 2.5
COC(=O)CN(C)C(=O)CC(C)(C)C + ClCl (chlorine) = COC(=O)CN(C)C(=O)C(Cl)C(C)(C)C + Cl (hydrogen chloride): chlorination of a saturated carbon, -27.0, -26.5
COC(=O)CN(C)C(=O)CC(C)(C)C + ClCl (chlorine) = CN(CC(=O)OCCl)C(=O)CC(C)(C)C + Cl (hydrogen chloride): chlorination of a saturated carbon, -27.5, -27.0
C=CC(C=O)OC=CC#CC + CN (methylamine) = C=CC(C=NC)OC=CC#CC + O (water): imine formation with methylamine, -6.8, -5.1
C=CC(C=O)OC=CC#CC + ClCl (chlorine) = C=CC(Cl)(C=O)OC=CC#CC + Cl (hydrogen chloride): chlorination of a saturated carbon, -29.8, -28.8
C=CC(C=O)OC=CC#CC + Br (hydrogen bromide) = CC#CC=COC(C=O)C(C)Br: addition of hydrogen bromide to the C=C bond, -20.0, -8.0
C=CC(C=O)OC=CC#CC + Cl (hydrogen chloride) = C=CC(C=O)OC(Cl)CC#CC: addition of hydrogen chloride to the C=C bond, -13.3, -2.6
CC(=O)OC=NCc1ccc(Cl)cc1 + ClCl (chlorine) = O=C(CCl)OC=NCc1ccc(Cl)cc1 + Cl (hydrogen chloride): chlorination of a saturated carbon, -22.2, -20.7
CC(=O)OC=NCc1ccc(Cl)cc1 + ClCl (chlorine) = CC(=O)OC=NCc1ccc(Cl)c(Cl)c1 + Cl (hydrogen chloride): chlorination of the aromatic ring, -27.1, -26.0
CC(=O)OC=NCc1ccc(Cl)cc1 + ClCl (chlorine) = CC(=O)OC=NCc1ccc(Cl)cc1Cl + Cl (hydrogen chloride): chlorination of the aromatic ring, -29.4, -28.4
CC(=O)OC=NCc1ccc(Cl)cc1 + O[N+](=O)[O-] (nitric acid) = CC(=O)OC=NCc1ccc(Cl)c([N+](=O)[O-])c1 + O (water): nitration of the aromatic ring with nitric acid, -23.4, -21.5
CCc1ccnc(S(C)(=O)=O)n1 + ClCl (chlorine) = CS(=O)(=O)c1nccc(CCCl)n1 + Cl (hydrogen chloride): chlorination of a saturated carbon, -28.6, -27.7
CCc1ccnc(S(C)(=O)=O)n1 + ClCl (chlorine) = CCc1nc(S(C)(=O)=O)ncc1Cl + Cl (hydrogen chloride): chlorination of the aromatic ring, -27.5, -26.8
CCc1ccnc(S(C)(=O)=O)n1 + ClCl (chlorine) = CC(Cl)c1ccnc(S(C)(=O)=O)n1 + Cl (hydrogen chloride): chlorination of a saturated carbon, -28.9, -27.9
CCc1ccnc(S(C)(=O)=O)n1 + O[N+](=O)[O-] (nitric acid) = CCc1cc([N+](=O)[O-])nc(S(C)(=O)=O)n1 + O (water): nitration of the aromatic ring with nitric acid, -25.6, -24.2
C[Si](C)(C)CC(CN)Oc1ccccc1 + ClCl (chlorine) = C[Si](C)(C)CC(CN)Oc1ccccc1Cl + Cl (hydrogen chloride): chlorination of the aromatic ring, -28.2, -27.4
C[Si](C)(C)CC(CN)Oc1ccccc1 + ClCl (chlorine) = C[Si](C)(CCl)CC(CN)Oc1ccccc1 + Cl (hydrogen chloride): chlorination of a saturated carbon, -25.8, -24.7
C[Si](C)(C)CC(CN)Oc1ccccc1 + O[N+](=O)[O-] (nitric acid) = C[Si](C)(C)CC(CN)Oc1ccc([N+](=O)[O-])cc1 + O (water): nitration of the aromatic ring with nitric acid, -31.8, -29.8
C[Si](C)(C)CC(CN)Oc1ccccc1 + C (methane) = CCN (ethylamine) + C[Si](C)(C)CCOc1ccccc1: exchange of groups with methane, 6.3, 3.7